Computed isomers (isolated molecules, 298.15 K, machine-learned potential, ±1 kJ/mol)

C11H24N2O2S:

isomer: enthalpy above the lowest of these (kJ/mol)
C[C@H](CO)[C@@](S)(CO)N1CC[C@@H](N(C)C)C1: 0.0
C[C@H](CO)[C@@](S)(CO)N1CC[C@H](N(C)C)C1: 2.7
C[C@H](CO)[C@](S)(CO)N1CC[C@H](N(C)C)C1: 2.4
C[C@H](CO)[C@](S)(CO)N1CC[C@@H](N(C)C)C1: 7.4

C8H13ClO2:

O=C(O)C[C@@H]1CC[C@H](Cl)CC1: 0.1
O=C(O)C[C@@H]1CC[C@@H](Cl)CC1: 0.0